**Computed geometry and vibrations (gas phase, Å, at the energy minimum)**

CN(C)[C@H]1CCC[C@H]1S(C)(=O)=O, C8H17NO2S:

29
CN(C)[C@H]1CCC[C@H]1S(C)(=O)=O
C -0.731 0.315 -2.543
N -0.410 0.731 -1.185
C -1.207 1.902 -0.851
C -0.659 -0.336 -0.227
C -0.097 -1.707 -0.612
C -0.048 -2.501 0.708
C -0.301 -1.482 1.840
C -0.120 -0.099 1.194
S 1.616 0.335 1.361
C 1.817 1.936 0.647
O 2.411 -0.591 0.603
O 1.852 0.468 2.772
H -0.574 1.158 -3.214
H -1.778 -0.011 -2.640
H -0.082 -0.496 -2.856
H -2.286 1.686 -0.884
H -0.995 2.701 -1.560
H -0.966 2.262 0.146
H -1.752 -0.453 -0.089
H -0.718 -2.194 -1.361
H 0.904 -1.583 -1.017
H -0.800 -3.287 0.730
H 0.925 -2.970 0.827
H -1.328 -1.547 2.196
H 0.351 -1.618 2.699
H -0.650 0.681 1.741
H 1.544 1.885 -0.402
H 1.211 2.652 1.197
H 2.873 2.163 0.778

Vibrational wavenumbers, cm⁻¹: 49, 90, 117, 126, 185, 213, 219, 232, 257, 265, 280, 303, 347, 357, 396, 462, 484, 504, 540, 611, 648, 739, 779, 792, 870, 912, 928, 950, 982, 983, 991, 1034, 1065, 1067, 1102, 1115, 1141, 1156, 1175, 1191, 1218, 1238, 1254, 1276, 1302, 1312, 1319, 1340, 1342, 1347, 1362, 1373, 1396, 1443, 1454, 1475, 1476, 1491, 1497, 1502, 1503, 1511, 1520, 1522, 2870, 2943, 2951, 3059, 3064, 3072, 3080, 3083, 3091, 3092, 3116, 3127, 3131, 3139, 3148, 3164, 3186
Zero-point energy: 6.909 eV
Entropy at 298.15 K (vibrations below 60 cm^-1 counted as 60): 462.2 J/(mol K)
Rotational constants (GHz): 1.133, 0.766, 0.582

CCCCCCCC1CC1, C10H20:

30
CCCCCCCC1CC1
C 2.949 3.819 -0.292
C 1.910 3.006 -1.050
C 1.471 1.760 -0.295
C 0.436 0.941 -1.052
C -0.001 -0.314 -0.311
C -1.016 -1.132 -1.098
C -1.458 -2.418 -0.405
C -2.204 -2.188 0.884
C -2.346 -3.317 1.863
C -1.461 -2.144 2.188
H 2.557 4.150 0.671
H 3.843 3.226 -0.098
H 3.250 4.704 -0.850
H 1.034 3.627 -1.254
H 2.311 2.712 -2.023
H 2.346 1.135 -0.088
H 1.065 2.050 0.678
H 0.842 0.660 -2.029
H -0.440 1.565 -1.253
H -0.421 -0.036 0.659
H 0.876 -0.935 -0.101
H -1.896 -0.514 -1.301
H -0.588 -1.383 -2.072
H -2.093 -2.989 -1.088
H -0.583 -3.043 -0.200
H -3.056 -1.524 0.803
H -1.867 -4.251 1.610
H -3.274 -3.414 2.405
H -0.392 -2.299 2.153
H -1.794 -1.455 2.948

Vibrational wavenumbers, cm⁻¹: 44, 47, 59, 90, 118, 130, 154, 232, 246, 250, 266, 364, 401, 433, 530, 734, 741, 765, 791, 799, 836, 858, 901, 912, 940, 951, 996, 1023, 1044, 1059, 1065, 1074, 1077, 1091, 1104, 1138, 1152, 1203, 1208, 1226, 1235, 1246, 1278, 1292, 1321, 1329, 1334, 1340, 1356, 1378, 1409, 1414, 1418, 1431, 1472, 1487, 1490, 1492, 1495, 1503, 1508, 1512, 1518, 1520, 3006, 3008, 3012, 3013, 3019, 3026, 3033, 3035, 3046, 3051, 3057, 3068, 3080, 3106, 3113, 3139, 3142, 3147, 3224, 3238
Zero-point energy: 7.649 eV
Entropy at 298.15 K (vibrations below 60 cm^-1 counted as 60): 465.7 J/(mol K)
Rotational constants (GHz): 3.352, 0.385, 0.356

CS/C(C)=C\c1ccc(Cl)cc1, C10H11ClS:

23
CS/C(C)=C\c1ccc(Cl)cc1
C 0.728 -1.774 3.112
S -0.158 -0.681 1.986
C 1.141 0.023 1.026
C 2.500 0.111 1.659
C 0.933 0.517 -0.210
C -0.287 0.544 -1.018
C -1.579 0.624 -0.487
C -2.696 0.642 -1.316
C -2.526 0.591 -2.691
Cl -3.914 0.617 -3.726
C -1.256 0.536 -3.251
C -0.152 0.520 -2.412
H 1.412 -1.229 3.756
H -0.044 -2.231 3.726
H 1.256 -2.556 2.572
H 2.914 -0.876 1.867
H 2.454 0.655 2.602
H 3.184 0.631 0.992
H 1.807 0.934 -0.699
H -1.728 0.705 0.579
H -3.689 0.708 -0.898
H -1.140 0.509 -4.324
H 0.839 0.480 -2.845

Vibrational wavenumbers, cm⁻¹: 28, 58, 67, 111, 165, 211, 213, 250, 258, 304, 318, 367, 401, 418, 474, 528, 533, 624, 657, 707, 728, 748, 816, 837, 849, 873, 964, 972, 979, 989, 1024, 1033, 1060, 1121, 1124, 1149, 1204, 1239, 1306, 1329, 1356, 1362, 1415, 1432, 1476, 1484, 1495, 1507, 1530, 1609, 1641, 1662, 3037, 3054, 3104, 3128, 3142, 3147, 3153, 3178, 3202, 3211, 3216
Zero-point energy: 4.933 eV
Entropy at 298.15 K (vibrations below 60 cm^-1 counted as 60): 465.0 J/(mol K)
Rotational constants (GHz): 1.946, 0.293, 0.263

CS(=O)(=O)c1ccc(CCO)cc1C#CCl, C11H11ClO3S:

27
CS(=O)(=O)c1ccc(CCO)cc1C#CCl
C -3.217 -2.064 0.495
S -2.527 -1.384 -0.981
O -1.996 -2.456 -1.766
O -3.497 -0.490 -1.543
C -1.182 -0.385 -0.396
C -1.287 0.991 -0.560
C -0.251 1.822 -0.156
C 0.900 1.292 0.428
C 2.045 2.185 0.812
C 2.966 2.454 -0.377
O 3.580 1.276 -0.862
C 0.994 -0.088 0.593
C -0.034 -0.946 0.185
C 0.119 -2.351 0.389
C 0.277 -3.531 0.585
Cl 0.461 -5.137 0.813
H -4.044 -2.691 0.167
H -2.463 -2.660 1.001
H -3.577 -1.252 1.120
H -2.184 1.391 -1.012
H -0.341 2.892 -0.290
H 2.630 1.724 1.608
H 1.664 3.139 1.181
H 3.779 3.108 -0.068
H 2.408 2.959 -1.171
H 2.899 0.716 -1.243
H 1.877 -0.516 1.047

Vibrational wavenumbers, cm⁻¹: 28, 44, 51, 58, 88, 104, 147, 177, 208, 221, 236, 258, 274, 302, 321, 335, 346, 373, 382, 413, 457, 482, 523, 529, 558, 629, 656, 672, 740, 779, 805, 850, 882, 920, 938, 976, 978, 997, 1004, 1056, 1089, 1092, 1163, 1181, 1193, 1206, 1230, 1268, 1302, 1323, 1350, 1362, 1378, 1392, 1420, 1439, 1458, 1466, 1486, 1509, 1515, 1607, 1641, 2280, 3018, 3049, 3060, 3104, 3113, 3165, 3178, 3181, 3191, 3216, 3824
Zero-point energy: 5.471 eV
Entropy at 298.15 K (vibrations below 60 cm^-1 counted as 60): 544.5 J/(mol K)
Rotational constants (GHz): 0.500, 0.284, 0.198